**Calculated bond dissociation enthalpy by substituent (isolated molecules, 298.15 K, ±2 kJ/mol)**

substituent,molecule,product,bond dissociation enthalpy (kJ/mol)
ethynyl,C#CC(O)C(=O)C[N+](=O)[O-],C#C[C](O)C(=O)C[N+](=O)[O-] + [H],299
4-methoxyphenyl,COc1ccc(C(O)C(=O)C[N+](=O)[O-])cc1,COc1ccc([C](O)C(=O)C[N+](=O)[O-])cc1 + [H],309
isopropenyl,C=C(C)C(O)C(=O)C[N+](=O)[O-],C=C(C)[C](O)C(=O)C[N+](=O)[O-] + [H],313
cyclobutyl,O=C(C[N+](=O)[O-])C(O)C1CCC1,O=C(C[N+](=O)[O-])[C](O)C1CCC1 + [H],320
2-hydroxyethyl,O=C(C[N+](=O)[O-])C(O)CCO,O=C(C[N+](=O)[O-])[C](O)CCO + [H],328
H,O=C(CO)C[N+](=O)[O-],O=C([CH]O)C[N+](=O)[O-] + [H],332
cyanomethyl,N#CCC(O)C(=O)C[N+](=O)[O-],N#CC[C](O)C(=O)C[N+](=O)[O-] + [H],332

substituent,molecule,product,bond dissociation enthalpy (kJ/mol)
vinyl,C=CCC(=O)NCC(=O)OC,C=C[CH]C(=O)NCC(=O)OC + [H],341
hydroxy,COC(=O)CNC(=O)CO,COC(=O)CNC(=O)[CH]O + [H],356
acetamido,COC(=O)CNC(=O)CNC(C)=O,COC(=O)CNC(=O)[CH]NC(C)=O + [H],359
phenyl,COC(=O)CNC(=O)Cc1ccccc1,COC(=O)CNC(=O)[CH]c1ccccc1 + [H],359
mercapto,COC(=O)CNC(=O)CS,COC(=O)CNC(=O)[CH]S + [H],362
amino,COC(=O)CNC(=O)CN,COC(=O)CNC(=O)[CH]N + [H],362
nitroamino,COC(=O)CNC(=O)CN[N+](=O)[O-],COC(=O)CNC(=O)[CH]N[N+](=O)[O-] + [H],363
ethynyl,C#CCC(=O)NCC(=O)OC,C#C[CH]C(=O)NCC(=O)OC + [H],363
methoxy,COCC(=O)NCC(=O)OC,CO[CH]C(=O)NCC(=O)OC + [H],373
dimethylamino,COC(=O)CNC(=O)CN(C)C,COC(=O)CNC(=O)[CH]N(C)C + [H],375
formyl,COC(=O)CNC(=O)CC=O,COC(=O)CNC(=O)[CH]C=O + [H],376
hydroperoxy,COC(=O)CNC(=O)COO,COC(=O)CNC(=O)[CH]OO + [H],377
methylthio,COC(=O)CNC(=O)CSC,COC(=O)CNC(=O)[CH]SC + [H],378
acetyl,COC(=O)CNC(=O)CC(C)=O,COC(=O)CNC(=O)[CH]C(C)=O + [H],382
cyclopropyl,COC(=O)CNC(=O)CC1CC1,COC(=O)CNC(=O)[CH]C1CC1 + [H],383
acetoxy,COC(=O)CNC(=O)COC(C)=O,COC(=O)CNC(=O)[CH]OC(C)=O + [H],388
carboxy,COC(=O)CNC(=O)CC(=O)O,COC(=O)CNC(=O)[CH]C(=O)O + [H],388
carbamoyl,COC(=O)CNC(=O)CC(N)=O,COC(=O)CNC(=O)[CH]C(N)=O + [H],389
chloro,COC(=O)CNC(=O)CCl,COC(=O)CNC(=O)[CH]Cl + [H],389
methoxycarbonyl,COC(=O)CNC(=O)CC(=O)OC,COC(=O)[CH]C(=O)NCC(=O)OC + [H],390
methyl,CCC(=O)NCC(=O)OC,C[CH]C(=O)NCC(=O)OC + [H],391
dimethoxyphosphoryloxy,COC(=O)CNC(=O)COP(=O)(OC)OC,COC(=O)CNC(=O)[CH]OP(=O)(OC)OC + [H],391
nitrooxy,COC(=O)CNC(=O)CO[N+](=O)[O-],COC(=O)CNC(=O)[CH]O[N+](=O)[O-] + [H],391
sulfooxy,COC(=O)CNC(=O)COS(=O)(=O)O,COC(=O)CNC(=O)[CH]OS(=O)(=O)O + [H],392
bromo,COC(=O)CNC(=O)CBr,COC(=O)CNC(=O)[CH]Br + [H],394
ethyl,CCCC(=O)NCC(=O)OC,CC[CH]C(=O)NCC(=O)OC + [H],395
cyano,COC(=O)CNC(=O)CC#N,COC(=O)CNC(=O)[CH]C#N + [H],396
benzyl,COC(=O)CNC(=O)CCc1ccccc1,COC(=O)CNC(=O)[CH]Cc1ccccc1 + [H],396
tert-butyl,COC(=O)CNC(=O)CC(C)(C)C,COC(=O)CNC(=O)[CH]C(C)(C)C + [H],398
fluoro,COC(=O)CNC(=O)CF,COC(=O)CNC(=O)[CH]F + [H],399
isopropyl,COC(=O)CNC(=O)CC(C)C,COC(=O)CNC(=O)[CH]C(C)C + [H],401
nitro,COC(=O)CNC(=O)C[N+](=O)[O-],COC(=O)CNC(=O)[CH][N+](=O)[O-] + [H],401
hydroxymethyl,COC(=O)CNC(=O)CCO,COC(=O)CNC(=O)[CH]CO + [H],406
aminomethyl,COC(=O)CNC(=O)CCN,COC(=O)CNC(=O)[CH]CN + [H],408
methylsulfinyl,COC(=O)CNC(=O)CS(C)=O,COC(=O)CNC(=O)[CH]S(C)=O + [H],411
H,COC(=O)CNC(C)=O,[CH2]C(=O)NCC(=O)OC + [H],417
methylsulfonyl,COC(=O)CNC(=O)CS(C)(=O)=O,COC(=O)CNC(=O)[CH]S(C)(=O)=O + [H],421
trifluoromethyl,COC(=O)CNC(=O)CC(F)(F)F,COC(=O)CNC(=O)[CH]C(F)(F)F + [H],423

substituent,molecule,product,bond dissociation enthalpy (kJ/mol)
tert-butyl,CC(C)(C)c1ccc(CO)s1,CC(C)(C)c1[c]cc(CO)s1 + [H],480
carbamoyl,NC(=O)c1ccc(CO)s1,NC(=O)c1[c]cc(CO)s1 + [H],481
phenyl,OCc1ccc(-c2ccccc2)s1,OCc1c[c]c(-c2ccccc2)s1 + [H],482
acetyl,CC(=O)c1ccc(CO)s1,CC(=O)c1[c]cc(CO)s1 + [H],482
cyclopropyl,OCc1ccc(C2CC2)s1,OCc1c[c]c(C2CC2)s1 + [H],482
isopropyl,CC(C)c1ccc(CO)s1,CC(C)c1[c]cc(CO)s1 + [H],482
aminomethyl,NCc1ccc(CO)s1,NCc1[c]cc(CO)s1 + [H],482
ethyl,CCc1ccc(CO)s1,CCc1[c]cc(CO)s1 + [H],482
methyl,Cc1ccc(CO)s1,Cc1[c]cc(CO)s1 + [H],483
benzyl,OCc1ccc(Cc2ccccc2)s1,OCc1c[c]c(Cc2ccccc2)s1 + [H],483
hydroxymethyl,OCc1ccc(CO)s1,OCc1[c]cc(CO)s1 + [H],483
H,OCc1cccs1 (2-hydroxymethylthiophene),OCc1c[c]cs1 + [H],483
vinyl,C=Cc1ccc(CO)s1,C=Cc1[c]cc(CO)s1 + [H],484
dimethylamino,CN(C)c1ccc(CO)s1,CN(C)c1[c]cc(CO)s1 + [H],484
formyl,O=Cc1ccc(CO)s1,O=Cc1[c]cc(CO)s1 + [H],485
methylthio,CSc1ccc(CO)s1,CSc1[c]cc(CO)s1 + [H],485
acetamido,CC(=O)Nc1ccc(CO)s1,CC(=O)Nc1[c]cc(CO)s1 + [H],486
amino,Nc1ccc(CO)s1,Nc1[c]cc(CO)s1 + [H],486
methoxy,COc1ccc(CO)s1,COc1[c]cc(CO)s1 + [H],486
acetoxy,CC(=O)Oc1ccc(CO)s1,CC(=O)Oc1[c]cc(CO)s1 + [H],486
mercapto,OCc1ccc(S)s1,OCc1c[c]c(S)s1 + [H],486
hydroxy,OCc1ccc(O)s1,OCc1c[c]c(O)s1 + [H],487
ethynyl,C#Cc1ccc(CO)s1,C#Cc1[c]cc(CO)s1 + [H],488
carboxy,O=C(O)c1ccc(CO)s1,O=C(O)c1[c]cc(CO)s1 + [H],488
methoxycarbonyl,COC(=O)c1ccc(CO)s1,COC(=O)c1[c]cc(CO)s1 + [H],489
bromo,OCc1ccc(Br)s1,OCc1c[c]c(Br)s1 + [H],489
trifluoromethyl,OCc1ccc(C(F)(F)F)s1,OCc1c[c]c(C(F)(F)F)s1 + [H],489
cyano,N#Cc1ccc(CO)s1,N#Cc1[c]cc(CO)s1 + [H],489
chloro,OCc1ccc(Cl)s1,OCc1c[c]c(Cl)s1 + [H],490
methylsulfonyl,CS(=O)(=O)c1ccc(CO)s1,CS(=O)(=O)c1[c]cc(CO)s1 + [H],491
fluoro,OCc1ccc(F)s1,OCc1c[c]c(F)s1 + [H],493
nitro,O=[N+]([O-])c1ccc(CO)s1,O=[N+]([O-])c1[c]cc(CO)s1 + [H],495